Geometry and vibrations, computed (isolated molecules, Å, at the energy minimum)

C[N+](C)([O-])CCS(C)(=O)=O, C5H13NO3S:

23
C[N+](C)([O-])CCS(C)(=O)=O C5H13NO3S
H -0.85 0.99 -2.31
C -0.99 -0.21 0.04
H -0.75 2.65 -1.69
H -1.78 2.20 1.00
C -1.13 1.65 -1.50
O 1.17 -3.12 1.52
C -0.71 2.09 0.84
N -0.45 1.15 -0.28
O 0.90 1.08 -0.51
H -2.21 1.66 -1.35
H -0.22 1.70 1.73
H 2.87 -1.25 0.46
C 2.23 -1.63 -0.33
H 0.61 -0.27 1.52
H 2.72 -2.46 -0.84
O -0.01 -2.90 -0.65
C -0.13 -0.93 1.06
H -0.25 3.03 0.57
S 0.79 -2.32 0.39
H 1.94 -0.84 -1.01
H -2.01 -0.10 0.39
H -0.73 -1.40 1.84
H -1.00 -0.77 -0.90

Frequencies (harmonic, cm-1): 30, 81, 90, 183, 206, 227, 245, 274, 287, 318, 351, 373, 419, 459, 471, 491, 523, 551, 674, 745, 788, 867, 948, 959, 986, 992, 1002, 1045, 1074, 1122, 1164, 1196, 1208, 1248, 1286, 1308, 1335, 1361, 1363, 1406, 1422, 1427, 1444, 1457, 1468, 1473, 1493, 1494, 1504, 1516, 3054, 3057, 3058, 3068, 3080, 3134, 3148, 3158, 3165, 3171, 3175, 3189, 3192
Zero-point energy: 5.269 eV
Entropy at 298.15 K (vibrations below 60 cm^-1 counted as 60): 436.9 J/(mol K)
Rotational constants (GHz): 2.353, 0.656, 0.650

N#CCC1=CCC[C@H]1c1ccco1, C11H11NO:

24
N#CCC1=CCC[C@H]1c1ccco1 C11H11NO
H 0.75 2.46 -2.96
H 2.30 -0.20 2.65
H -1.41 0.01 1.17
H -0.06 -1.36 -1.71
N 1.03 -4.22 -0.97
C -1.34 2.32 -2.19
O 0.43 1.36 -1.23
C 1.14 -1.47 1.31
C -0.01 2.13 -2.26
H 0.04 1.42 2.49
C -0.43 0.20 0.72
C 0.23 -1.14 0.40
H 1.70 -2.39 1.31
C -0.22 -1.93 -0.79
C 1.26 -0.42 2.38
C 0.55 0.79 1.76
H -1.95 2.89 -2.87
H 1.27 1.41 1.23
H -2.77 1.54 -0.62
C -0.66 1.05 -0.47
H 0.76 -0.75 3.30
C 0.47 -3.21 -0.90
H -1.30 -2.12 -0.73
C -1.77 1.61 -1.01

Frequencies (harmonic, cm-1): 45, 51, 77, 89, 129, 192, 238, 253, 358, 359, 384, 440, 474, 610, 612, 702, 708, 751, 764, 820, 829, 867, 879, 889, 902, 931, 950, 954, 970, 986, 1026, 1034, 1070, 1103, 1160, 1179, 1191, 1225, 1235, 1243, 1271, 1275, 1309, 1313, 1330, 1357, 1393, 1422, 1467, 1490, 1507, 1552, 1642, 1708, 2302, 3016, 3031, 3042, 3067, 3079, 3089, 3124, 3200, 3256, 3268, 3292
Zero-point energy: 5.299 eV
Entropy at 298.15 K (vibrations below 60 cm^-1 counted as 60): 447.9 J/(mol K)
Rotational constants (GHz): 1.209, 0.589, 0.447